Bond strengths, computed (gas phase, 298.15 K, ±0.5 kcal/mol)

CCc1cccc(OCO)c1:

bond: radicals formed | bond dissociation enthalpy (kcal/mol)
- C-O: CCc1cccc([O])c1 + [CH2]O | 69.3
- C-C: methyl radical, [CH3] + [CH2]c1cccc(OCO)c1 | 77.5
- C-H: C[CH]c1cccc(OCO)c1 + hydrogen atom, [H] | 87.2
- C-H: CCc1cccc(O[CH]O)c1 + hydrogen atom, [H] | 96.6
- C-O: [CH2]Oc1cccc(CC)c1 + hydroxyl radical, [OH] | 98.0
- C-O: CCc1c[c]ccc1 + [O]CO | 99.8
- C-H: [CH2]Cc1cccc(OCO)c1 + hydrogen atom, [H] | 101.7
- C-C: ethyl radical, [CH2]C + OCOc1c[c]ccc1 | 102.0
- O-H: CCc1cccc(OC[O])c1 + hydrogen atom, [H] | 105.7
- C-H: CCc1c[c]cc(OCO)c1 + hydrogen atom, [H] | 112.4
- C-H: CCc1[c]c(OCO)ccc1 + hydrogen atom, [H] | 113.1
- C-H: CCc1[c]ccc(OCO)c1 + hydrogen atom, [H] | 113.5
- C-H: CCc1cc[c]c(OCO)c1 + hydrogen atom, [H] | 113.6

CCc1cccc(OC[N+](=O)[O-])c1:

- C-N: [CH2]Oc1cccc(CC)c1 + O=[N+][O-] | 57.9
- C-O: CCc1cccc([O])c1 + [CH2][N+](=O)[O-] | 65.6
- C-C: methyl radical, [CH3] + [CH2]c1cccc(OC[N+](=O)[O-])c1 | 77.8
- C-H: C[CH]c1cccc(OC[N+](=O)[O-])c1 + hydrogen atom, [H] | 87.2
- C-H: CCc1cccc(O[CH][N+](=O)[O-])c1 + hydrogen atom, [H] | 94.1
- C-O: CCc1c[c]ccc1 + [O]C[N+](=O)[O-] | 101.5
- C-H: [CH2]Cc1cccc(OC[N+](=O)[O-])c1 + hydrogen atom, [H] | 102.0
- C-C: ethyl radical, [CH2]C + O=[N+]([O-])COc1c[c]ccc1 | 102.9
- C-H: CCc1[c]c(OC[N+](=O)[O-])ccc1 + hydrogen atom, [H] | 112.4
- C-H: CCc1c[c]cc(OC[N+](=O)[O-])c1 + hydrogen atom, [H] | 112.9
- C-H: CCc1cc[c]c(OC[N+](=O)[O-])c1 + hydrogen atom, [H] | 113.0
- C-H: CCc1[c]ccc(OC[N+](=O)[O-])c1 + hydrogen atom, [H] | 113.7

CN(C)COc1cccc(Br)c1:

- C-O: [CH2]N(C)C + [O]c1cccc(Br)c1 | 64.1
- C-N: methyl radical, [CH3] + C[N]COc1cccc(Br)c1 | 81.4
- C-Br: CN(C)COc1c[c]ccc1 + bromine atom, [Br] | 82.1
- C-N: C[N]C + [CH2]Oc1cccc(Br)c1 | 82.3
- C-H: [CH2]N(C)COc1cccc(Br)c1 + hydrogen atom, [H] | 93.7
- C-H: CN(C)[CH]Oc1cccc(Br)c1 + hydrogen atom, [H] | 94.3
- C-O: CN(C)C[O] + Brc1c[c]ccc1 | 101.7
- C-H: CN(C)COc1c[c]cc(Br)c1 + hydrogen atom, [H] | 112.6
- C-H: CN(C)COc1[c]ccc(Br)c1 + hydrogen atom, [H] | 113.0
- C-H: CN(C)COc1[c]c(Br)ccc1 + hydrogen atom, [H] | 113.5
- C-H: CN(C)COc1cc[c]c(Br)c1 + hydrogen atom, [H] | 115.0